Computed effects of one substituent (gas phase, 298.15 K, ±0.5 kcal/mol):

Bond dissociation enthalpy:

substituent,molecule,product,bond dissociation enthalpy (kcal/mol)
dimethylamino,CC(=O)CCC(C(=O)O)N(C)C,[CH2]CC(C)=O + CN(C)[CH]C(=O)O,70.5
phenyl,CC(=O)CCC(C(=O)O)c1ccccc1,[CH2]CC(C)=O + O=C(O)[CH]c1ccccc1,74.7
4-cyanophenyl,CC(=O)CCC(C(=O)O)c1ccc(C#N)cc1,[CH2]CC(C)=O + N#Cc1ccc([CH]C(=O)O)cc1,74.8
methyl,CC(=O)CCC(C)C(=O)O,[CH2]CC(C)=O + C[CH]C(=O)O,82.7
isopropyl,CC(=O)CCC(C(=O)O)C(C)C,[CH2]CC(C)=O + CC(C)[CH]C(=O)O,82.7
aminomethyl,CC(=O)CCC(CN)C(=O)O,[CH2]CC(C)=O + NC[CH]C(=O)O,86.1
H,CC(=O)CCCC(=O)O,[CH2]CC(C)=O + [CH2]C(=O)O,87.0

substituent,molecule,product,bond dissociation enthalpy (kcal/mol)
acetoxy,CC(=O)OC(CO)C[N+](=O)[O-],CC(=O)OC([CH]O)C[N+](=O)[O-] + [H],91.7
amino,NC(CO)C[N+](=O)[O-],NC([CH]O)C[N+](=O)[O-] + [H],93.6
H,O=[N+]([O-])CCCO,O=[N+]([O-])CC[CH]O + [H],95.2
chloromethyl,O=[N+]([O-])CC(CO)CCl,O=[N+]([O-])CC([CH]O)CCl + [H],95.3
4-pyridyl,O=[N+]([O-])CC(CO)c1ccncc1,O=[N+]([O-])CC([CH]O)c1ccncc1 + [H],95.5
difluoromethyl,O=[N+]([O-])CC(CO)C(F)F,O=[N+]([O-])CC([CH]O)C(F)F + [H],96.0

Deprotonation enthalpy:

substituent,molecule,product,deprotonation enthalpy (kcal/mol)
acetamido,CC(=O)NCC(=O)CC(O)C=O,CC(=O)N[CH-]C(=O)CC(O)C=O,335.9
chloromethyl,O=CC(O)CC(=O)CCCl,O=CC(O)CC(=O)[CH-]CCl,337.8
4-aminophenyl,Nc1ccc(CC(=O)CC(O)C=O)cc1,Nc1ccc([CH-]C(=O)CC(O)C=O)cc1,340.7
phenoxy,O=CC(O)CC(=O)COc1ccccc1,O=CC(O)CC(=O)[CH-]Oc1ccccc1,341.2
trimethylsilyl,C[Si](C)(C)CC(=O)CC(O)C=O,C[Si](C)(C)[CH-]C(=O)CC(O)C=O,344.0
dimethylphosphino,CP(C)CC(=O)CC(O)C=O,CP(C)[CH-]C(=O)CC(O)C=O,345.4
H,CC(=O)CC(O)C=O,[CH2-]C(=O)CC(O)C=O,350.1